Conformers (calculated, isolated molecules, atoms numbered as in the SMILES, hydrogens last, ±0.4 kJ/mol)

C(#Cn1cnnc1)[C@@H]1CC[C@@H]2CCSCC[C@@H]2C1:

conformer: shape | relative energy (kJ/mol)
1: C1 on C8 equatorial; C12 on C11 axial; C16 on C17 equatorial | 0.00
2: C1 on C8 equatorial; C12 on C11 axial; C16 on C17 equatorial | 6.89
3: differs in other angles | 15.97
4: differs in other angles | 21.38
5: differs in other angles | 21.66

C(#Cn1cnnc1)[C@@H]1CC[C@H]2CCSCC[C@@H]2C1:

1: C1 on C8 equatorial; C12 on C11 equatorial; C16 on C17 equatorial | 0.00
2: C1 on C8 equatorial; C12 on C11 equatorial; C16 on C17 equatorial | 3.70
3: C1 on C8 equatorial; C12 on C11 equatorial; C16 on C17 equatorial | 3.81
4: differs in other angles | 13.33
5: differs in other angles | 29.85

C(#Cn1cnnc1)[C@@H]1CC[C@H]2CCSCC[C@H]2C1:

1: C1 on C8 equatorial; C12 on C11 equatorial; C16 on C17 axial | 0.00
2: C1 on C8 axial; C12 on C11 axial; C16 on C17 equatorial | 0.67
3: C1 on C8 equatorial; C12 on C11 equatorial; C16 on C17 axial | 3.01
4: differs in other angles | 17.98
5: differs in other angles | 19.32

O=CC[C@@H](CCBr)C(=O)O:

1: O1-C2-C3-C4 -6°; C2-C3-C4-C5 -68°; C3-C4-C5-C6 -160°; C4-C5-C6-Br7 65°; C3-C4-C8-O9 -144° | 0.00
2: O1-C2-C3-C4 66°; C2-C3-C4-C5 -59°; C3-C4-C5-C6 -51°; C4-C5-C6-Br7 -57°; C3-C4-C8-O9 -12° | 3.09
3: O1-C2-C3-C4 2°; C2-C3-C4-C5 179°; C3-C4-C5-C6 -166°; C4-C5-C6-Br7 69°; C3-C4-C8-O9 154° | 5.31
4: O1-C2-C3-C4 135°; C2-C3-C4-C5 171°; C3-C4-C5-C6 -176°; C4-C5-C6-Br7 63°; C3-C4-C8-O9 -105° | 5.76
5: O1-C2-C3-C4 6°; C2-C3-C4-C5 159°; C3-C4-C5-C6 -174°; C4-C5-C6-Br7 174°; C3-C4-C8-O9 -105°; hydrogen bond O10-H···O1 1.85 Å | 7.95

CSCNc1cccc(Br)c1:

1: C1-S2-C3-N4 62°; S2-C3-N4-C5 62°; C3-N4-C5-C6 18° | 0.00
2: C1-S2-C3-N4 70°; S2-C3-N4-C5 175°; C3-N4-C5-C6 -164° | 1.51
3: C1-S2-C3-N4 70°; S2-C3-N4-C5 -85°; C3-N4-C5-C6 -41° | 1.65
4: C1-S2-C3-N4 -60°; S2-C3-N4-C5 -83°; C3-N4-C5-C6 -165° | 2.43

S=C(CC1CCC1)OCc1ccncc1:

1: S1-C2-C3-C4 -81°; C2-C3-C4-C5 -65°; S1-C2-O8-C9 5°; C2-O8-C9-C10 86°; O8-C9-C10-C11 64° | 0.00
2: S1-C2-C3-C4 -109°; C2-C3-C4-C5 66°; S1-C2-O8-C9 1°; C2-O8-C9-C10 173°; O8-C9-C10-C11 126° | 1.57
3: S1-C2-C3-C4 92°; C2-C3-C4-C5 173°; S1-C2-O8-C9 -2°; C2-O8-C9-C10 -179°; O8-C9-C10-C11 -50° | 1.60
4: S1-C2-C3-C4 101°; C2-C3-C4-C5 -67°; S1-C2-O8-C9 2°; C2-O8-C9-C10 79°; O8-C9-C10-C11 44° | 2.06
5: S1-C2-C3-C4 -96°; C2-C3-C4-C5 -71°; S1-C2-O8-C9 -1°; C2-O8-C9-C10 -83°; O8-C9-C10-C11 -52° | 3.03